**Enthalpies of isomers, computed (isolated molecules, 298.15 K)**

C14H27N3O3SSi (±0.014 eV):

isomer	ΔH relative to the lowest isomer listed (eV)
C[Si](C)(C)[C@H]1C[C@H](CN)[C@@H]2[C@H](SCC[C@@H]2[N+](=O)[O-])[C@@H]1/C=N\O	0.000
C[Si](C)(C)[C@H]1C[C@H](CN)[C@H]2[C@@H](SCC[C@H]2[N+](=O)[O-])[C@@H]1/C=N/O	0.025
C[Si](C)(C)[C@H]1C[C@H](CN)[C@@H]2[C@@H](SCC[C@H]2[N+](=O)[O-])[C@@H]1/C=N/O	0.092
C[Si](C)(C)[C@H]1C[C@H](CN)[C@@H]2[C@@H](SCC[C@@H]2[N+](=O)[O-])[C@@H]1/C=N/O	0.150

C15H16F3N3O2 (±0.04 eV):

isomer	ΔH relative to the lowest isomer listed (eV)
CCC(=O)c1n[nH]c(CCCc2cccc(OC(F)(F)F)c2)n1	0.000
CN(CC=O)[C@H](Cc1cocn1)Cc1cc(C(F)(F)F)ccn1	1.246
Oc1cc(CCCc2ccnnc2)cc(NOCC(F)(F)F)c1	2.712

C8H17NOSi (±0.02 eV):

isomer	ΔH relative to the lowest isomer listed (eV)
C=CCNC(=O)C[Si](C)(C)C	0.000
CC/C=N/C(=O)C[Si](C)(C)C	0.016
C/N=C(\C[Si](C)(C)C)C(C)=O	0.310
C[Si](C)(C)[C@H](CO)CCC#N	0.314
CCCC(=O)/N=C\[Si](C)(C)C	0.424
C/N=C(/CC(C)=O)[Si](C)(C)C	0.666
CN(/C=C/C=O)C[Si](C)(C)C	0.904
C=CO[C@H](N)/C=C/[Si](C)(C)C	1.345
C=C[C@H](O/C=C\N)[Si](C)(C)C	1.619
CN(CC1CCC1)C(=O)C[SiH3]	1.828
C=CCC[C@H](N=O)[Si](C)(C)C	2.734
C[Si](C)(C)[C@H](CC1CC1)N=O	2.994